Electron affinities of radicals (calculated, isolated molecules, 298.15 K, machine-learned potential, ±0.02 eV)

| radical | anion | electron affinity (eV) |
| --- | --- | --- |
| [NH]N1CCC(S)CC1=O | [NH-]N1CCC(S)CC1=O | 1.066 |
| [NH]N1CCC(F)CC1=O | [NH-]N1CCC(F)CC1=O | 1.077 |
| NN1CCC(S)[CH]C1=O | NN1CCC(S)[CH-]C1=O | 1.896 |
| NN1CCC(F)[CH]C1=O | NN1CCC(F)[CH-]C1=O | 2.178 |
| NN1CCC([S])CC1=O | NN1CCC([S-])CC1=O | 2.553 |
| O=C1CC(Br)CC[N]1 | O=C1CC(Br)CC[N-]1 | 2.846 |